Electron affinities of radicals, computed (isolated molecules, 298.15 K, machine-learned potential, ±0.02 eV)

| radical | anion | electron affinity (eV) |
| --- | --- | --- |
| C[CH]C(=O)NCCC | C[CH-]C(=O)NCCC | 1.267 |
| CN(C)c1c(C[NH])cccc1C(N)=O | CN(C)c1c(C[NH-])cccc1C(N)=O | 1.503 |
| CS(=O)(=O)[C]1CC(Cc2ccccc2)CO1 | CS(=O)(=O)[C-]1CC(Cc2ccccc2)CO1 | 1.606 |
| CP(C)C=C[O] | CP(C)C=C[O-] | 2.138 |
| C#Cc1cccc([CH]C=O)c1 | C#Cc1cccc([CH-]C=O)c1 | 2.331 |
| [CH2]S(=O)(=O)c1ccc(OC)s1 | [CH2-]S(=O)(=O)c1ccc(OC)s1 | 2.343 |
| [CH2]S(=O)(=O)C1CC(Cc2ccccc2)CO1 | [CH2-]S(=O)(=O)C1CC(Cc2ccccc2)CO1 | 2.392 |
| CCC[N]C(=O)CC | CCC[N-]C(=O)CC | 2.602 |
| [O]CCN(C=O)Cc1cccs1 | O=CN(CC[O-])Cc1cccs1 | 2.615 |
| CN(C)c1c(CN)cccc1C([NH])=O | CN(C)c1c(CN)cccc1C([NH-])=O | 3.181 |
| [NH]C(=O)c1cnc(F)cn1 | [NH-]C(=O)c1cnc(F)cn1 | 3.364 |
| [C]#Cc1cccc(CC=O)c1 | [C-]#Cc1cccc(CC=O)c1 | 3.400 |